Isomers, computed (isolated molecules, 298.15 K)

C8H8N6S (±3 kJ/mol):

| isomer | relative enthalpy (kJ/mol) |
| --- | --- |
| NNc1ccccc1/C=N/c1nnsn1 | 0.0 |
| C(=N\c1nnn[nH]1)/[C@@H]1Cc2csnc2C1 | 4.6 |
| c1nc(CNc2nncc3c2CS3)n[nH]1 | 18.7 |
| CSc1nnncc1/C=C/n1ccnn1 | 157.7 |

C16H16N4S (±1.3 kJ/mol):

| isomer | relative enthalpy (kJ/mol) |
| --- | --- |
| C(=N\c1cncnn1)/c1cc2c(c3c1CCSC3)CCC2 | 0.0 |
| C(=N/c1cncnn1)/c1cc2c(c3c1CCSC3)CCC2 | 20.1 |